## Conformers of CS[C@H]1COc2ncc(C#COCc3ccsn3)cc21, calculated (gas phase, atoms numbered as in the SMILES, hydrogens last, machine-learned potential, ±0.1 kcal/mol)

conformer	shape	relative energy (kcal/mol)
1	C1-S2-C3-C4 -62°; C11-O12-C13-C14 -57°; O12-C13-C14-C15 -52°	0.00
2	C1-S2-C3-C4 -62°; C11-O12-C13-C14 -60°; O12-C13-C14-C15 -49°	0.11
3	C1-S2-C3-C4 -61°; C11-O12-C13-C14 -60°; O12-C13-C14-C15 -45°	0.14
4	C1-S2-C3-C4 -61°; C11-O12-C13-C14 74°; O12-C13-C14-C15 -71°	0.52
5	C1-S2-C3-C4 -61°; C11-O12-C13-C14 -178°; O12-C13-C14-C15 36°	0.76